Bonds broken and formed (calculated, gas phase, 298.15 K, bond dissociation enthalpies in kJ/mol, ±3 kJ/mol)

CC(=O)Nc1ccc2ccc(C(C)=O)nc2c1 + BrBr (bromine) → CC(=O)Br + CC(=O)Nc1ccc2ccc(Br)nc2c1
Broken: C-C in CC(=O)Nc1ccc2ccc(C(C)=O)nc2c1 388.9, Br-Br in BrBr (bromine) 192.5
Formed: C-Br in CC(=O)Br 290.0, C-Br in CC(=O)Nc1ccc2ccc(Br)nc2c1 323.1
ΔH = 581.4 - 613.1 = -31.7 kJ/mol

CC(C)C1CCCC(c2ccccc2)C1 + ClCl (chlorine) → CC(C)C1CCCC(c2ccccc2Cl)C1 + Cl (hydrogen chloride)
Broken: C-H in CC(C)C1CCCC(c2ccccc2)C1 467.8, Cl-Cl in ClCl (chlorine) 242.0
Formed: C-Cl in CC(C)C1CCCC(c2ccccc2Cl)C1 395.5, H-Cl in Cl (hydrogen chloride) 431.1
ΔH = 709.8 - 826.6 = -116.8 kJ/mol

CC(=O)Nc1ccc2ccc(Cl)nc2c1 + Cl (hydrogen chloride) → CC(=O)Nc1ccc2c(Cl)cc(Cl)nc2c1 + [H][H] (hydrogen)
Broken: C-H in CC(=O)Nc1ccc2ccc(Cl)nc2c1 472.6, Cl-H in Cl (hydrogen chloride) 431.1
Formed: C-Cl in CC(=O)Nc1ccc2c(Cl)cc(Cl)nc2c1 403.9, H-H in [H][H] (hydrogen) 435.4
ΔH = 903.7 - 839.3 = 64.4 kJ/mol

CSCCCC[N+](=O)[O-] + C (methane) → CC (ethane) + O=[N+]([O-])CCCCS
Broken: C-S in CSCCCC[N+](=O)[O-] 308.5, C-H in C (methane) 438.0
Formed: C-C in CC (ethane) 376.5, S-H in O=[N+]([O-])CCCCS 364.4
ΔH = 746.5 - 740.9 = 5.6 kJ/mol